Tautomeric equilibria (calculated, gas phase, 298.15 K, ±1.4 to 3 kJ/mol):

tautomer A,tautomer B,ΔH (A to B) (kJ/mol),ΔG (A to B) (kJ/mol),B at equilibrium (%)
C=CC(C=O)=CCC(=O)OC,C=CC(C=O)C=CC(=O)OC,25,25,<1
CC=C(C=O)C=CC(=O)OC,C=CC(C=O)C=CC(=O)OC,44,45,<1
C=CC(C=O)=CC=C(O)OC,C=CC(C=O)C=CC(=O)OC,-57,-58,>99
C=CC(C=CC(=O)OC)=CO,C=CC(C=O)C=CC(=O)OC,8,6,9
CC#CCC(O)=CC(O)C1CO1,CC#CCC(=O)CC(O)C1CO1,-40,-44,>99
CC#CC=C(O)CC(O)C1CO1,CC#CCC(=O)CC(O)C1CO1,-14,-19,>99
NC(=O)c1ccc2c(c1)OC(=S)C2,NC(=O)c1ccc2cc(S)oc2c1,-4,-6,91
N=C(O)c1ccc2cc(S)oc2c1,NC(=O)c1ccc2cc(S)oc2c1,-47,-48,>99
N=C(O)c1ccc2c(c1)OC(=S)C2,NC(=O)c1ccc2cc(S)oc2c1,-52,-55,>99
NC(O)=c1ccc2c(c1)OC(=S)C=2,NC(=O)c1ccc2cc(S)oc2c1,-106,-107,>99
CC(O)=C1CC(c2ccccc2)CO1,CC(=O)C1CC(c2ccccc2)CO1,-28,-27,>99
C=C(O)C1CC(c2ccccc2)CO1,CC(=O)C1CC(c2ccccc2)CO1,-44,-46,>99
O=C(F)C(O)OC=CO,O=CCOC(=O)C(O)F,-52,-50,>99
OC=COC(O)=C(O)F,O=CCOC(=O)C(O)F,-165,-163,>99
O=CCOC(O)=C(O)F,O=CCOC(=O)C(O)F,-124,-126,>99
O=C(OC=CO)C(O)F,O=CCOC(=O)C(O)F,-28,-28,>99
CN=c1cn[nH]s1,CNc1cnns1,-42,-42,>99
C=C(O)OCC(O)=C(O)C=N,CC(=O)OCC(=O)C(=O)CN,-129,-137,>99
C=C(O)OC=C(O)C(=O)CN,CC(=O)OCC(=O)C(=O)CN,-119,-122,>99
CC(=O)OCC(=O)C(O)C=N,CC(=O)OCC(=O)C(=O)CN,-17,-21,>99
CC(=O)OC=C(O)C(O)C=N,CC(=O)OCC(=O)C(=O)CN,-64,-66,>99
C=C(O)N1CCC(c2ccccc2)CC1=O,CC(=O)N1CCC(c2ccccc2)CC1=O,-69,-72,>99
C=C(O)N1CCC(c2ccccc2)C=C1O,CC(=O)N1CCC(c2ccccc2)CC1=O,-169,-170,>99
CC(=O)N1CCC(c2ccccc2)C=C1O,CC(=O)N1CCC(c2ccccc2)CC1=O,-59,-62,>99
O=C(O)C=C(O)c1cccc([N+](=O)[O-])c1,O=C(O)CC(=O)c1cccc([N+](=O)[O-])c1,14,10,2
O=C(C=C(O)O)c1cccc([N+](=O)[O-])c1,O=C(O)CC(=O)c1cccc([N+](=O)[O-])c1,-13,-17,>99
C=C(O)OC(N)CCCl,CC(=O)OC(N)CCCl,-117,-121,>99
C=C(O)Nc1cccc(C2CC2)c1C#N,CC(=O)Nc1cccc(C2CC2)c1C#N,-103,-105,>99
CC(O)=Nc1cccc(C2CC2)c1C#N,CC(=O)Nc1cccc(C2CC2)c1C#N,-43,-46,>99
CC(O)=NCC=CC(=O)CC(F)(F)F,CC(=O)NCC=CC(=O)CC(F)(F)F,-52,-53,>99
C=C(O)NCC=CC(=O)CC(F)(F)F,CC(=O)NCC=CC(=O)CC(F)(F)F,-105,-109,>99
C=C(O)NCC=CC(O)=CC(F)(F)F,CC(=O)NCC=CC(=O)CC(F)(F)F,-133,-137,>99
CC(=O)NCC=CC(O)=CC(F)(F)F,CC(=O)NCC=CC(=O)CC(F)(F)F,-26,-32,>99